Geometry of FC(F)(F)Oc1cccc(C2CC2)c1, C10H9F3O (calculated, isolated molecules, Å, at the energy minimum):

Rotational constants (GHz): 1.470, 0.359, 0.311

23
C10H9F3O
H 1.3096 -0.6122 -0.4833
F 2.6142 3.2055 -2.2331
C 1.4655 3.0301 -1.6068
H 0.5607 -2.7544 -0.9452
F 1.4100 3.8899 -0.5883
H -2.6998 1.9459 0.8019
H -0.8833 3.0572 -0.4269
C -0.6118 -0.7138 0.5115
C 0.1348 -3.1422 -0.0316
H 1.6553 -2.1293 1.2271
C -0.8008 2.0139 -0.1720
C 0.4159 -0.0817 -0.1850
H -1.3978 -2.5083 1.4224
H -2.5437 -0.4399 1.4030
H 0.7839 -3.4934 2.0625
H -0.3129 -4.1202 -0.1158
C -1.8242 1.3774 0.5235
C -1.7364 0.0350 0.8624
C 0.7864 -2.7697 1.2622
C 0.3115 1.2599 -0.5158
O 1.4179 1.7478 -1.2092
C -0.5342 -2.1461 0.8830
F 0.4791 3.3483 -2.4466